## Electron affinities of radicals, calculated (gas phase, 298.15 K, ±0.03 eV)

radical,anion,electron affinity (eV)
Cc1ccc(C[N]C(=O)C(N)Br)cc1,Cc1ccc(C[N-]C(=O)C(N)Br)cc1,3.371